Isomers, calculated (gas phase, 298.15 K, machine-learned potential, ±1 kJ/mol):

C7H10O4S:

isomer: relative enthalpy (kJ/mol)
- CSCOC(=O)/C=C/CC(=O)O: 3
- CSCOC(=O)/C=C\CC(=O)O: 0

C9H14ClN3S:

- C[C@@H](c1nn[nH]c1Cl)[C@@H]1CCCCS1: 0
- C[C@@H](c1nn[nH]c1Cl)[C@H]1CCCCS1: 1

C15H26O2S:

- C/C(=C\C1CCCCC1)[C@@H]1CC[C@H](S(C)(=O)=O)C1: 1
- C/C(=C/C1CCCCC1)[C@@H]1CC[C@@H](S(C)(=O)=O)C1: 0
- C/C(=C/C1CCCCC1)[C@@H]1CC[C@H](S(C)(=O)=O)C1: 3
- C/C(=C\C1CCCCC1)[C@@H]1CC[C@@H](S(C)(=O)=O)C1: 2

C6H9NO3S:

- COC(=O)[C@@H]1C[C@H](/C=N\O)S1: 4
- COC(=O)[C@@H]1C[C@H](/C=N/O)S1: 1
- COC(=O)[C@@H]1C[C@@H](/C=N\O)S1: 5
- COC(=O)[C@@H]1C[C@@H](/C=N/O)S1: 0